Conformers of NC[C@]1(O)C[C@@H]2N(C(F)F)CN[C@@]21CCO (computed, isolated molecules, atoms numbered as in the SMILES, hydrogens last, from a machine-learned potential, ±0.1 kcal/mol)

conformer: shape | relative energy (kcal/mol)
- 1: H17-N1-C2-C3 -85°; N1-C2-C3-O4 -76°; C2-C3-O4-H21 73°; C6-N7-C8-F9 -74°; N12-C13-C14-C15 -62°; hydrogen bond O4-H···O16 1.88 Å; hydrogen bond O16-H···N1 1.82 Å | 0.00
- 2: H17-N1-C2-C3 83°; N1-C2-C3-O4 51°; C2-C3-O4-H21 -38°; C6-N7-C8-F9 -60°; N12-C13-C14-C15 -57°; hydrogen bond O4-H···N1 2.06 Å; hydrogen bond O16-H···O4 1.91 Å | 5.59
- 3: H17-N1-C2-C3 -77°; N1-C2-C3-O4 166°; C2-C3-O4-H21 67°; C6-N7-C8-F9 56°; N12-C13-C14-C15 -64°; hydrogen bond O4-H···O16 1.94 Å; hydrogen bond N12-H···N1 2.04 Å | 5.98
- 4: H17-N1-C2-C3 -80°; N1-C2-C3-O4 -54°; C2-C3-O4-H21 34°; C6-N7-C8-F9 -170°; N12-C13-C14-C15 50°; hydrogen bond O4-H···N1 2.11 Å | 7.78